Heats of reaction (calculated, isolated molecules, 298.15 K, from a machine-learned potential, ±3 kJ/mol)

reaction: type | reaction enthalpy (kJ/mol) | Gibbs energy of reaction (kJ/mol)
C1CC(CSCC2CC2)C1 + hydrogen, [H][H] = CCC(C)CSCC1CC1: opening of the four-membered ring with hydrogen | -146 | -115
C1CC(CSCC2CC2)C1 + hydrogen, [H][H] = CCCCCSCC1CC1: opening of the four-membered ring with hydrogen | -137 | -107
C1CC(CSCC2CC2)C1 + hydrogen peroxide, OO = O=S(CC1CCC1)CC1CC1 + water, O: oxidation of the sulfur atom with hydrogen peroxide | -217 | -212
C1CC(CSCC2CC2)C1 + hydrogen, [H][H] = CCCCSCC1CCC1: opening of the three-membered ring with hydrogen | -149 | -117
O=C(CCO)OC(=O)CCF + water, O = O=C(O)CCF + O=C(O)CCO: hydrolysis of the C(=O)-O bond | -46 | -53
O=C(CCO)OC(=O)CCF = O=CCC(=O)OC(=O)CCF + hydrogen, [H][H]: loss of hydrogen from the alcohol | 84 | 48
O=C(CCO)OC(=O)CCF + methane, C = 1-propanol, CCCO + O=COC(=O)CCF: exchange of groups with methane | 41 | 27
O=C(CCO)OC(=O)CCF = C=CC(=O)OC(=O)CCF + water, O: loss of water | 43 | -4
CC(C=O)S(C)(=O)=O + hydrogen cyanide, C#N = CC(C(O)C#N)S(C)(=O)=O: addition of hydrogen cyanide to the carbonyl group | -63 | -11
CC(C=O)S(C)(=O)=O + chlorine, ClCl = CS(=O)(=O)C(C=O)CCl + hydrogen chloride, Cl: chlorination of a saturated carbon | -107 | -105
CC(C=O)S(C)(=O)=O + hydrogen peroxide, OO = CC(C(=O)O)S(C)(=O)=O + water, O: oxidation of the C(=O)-H group with hydrogen peroxide | -366 | -359
CC(C=O)S(C)(=O)=O + chlorine, ClCl = CC(C=O)S(=O)(=O)CCl + hydrogen chloride, Cl: chlorination of a saturated carbon | -94 | -91
O=C(O)C(=O)C(F)(F)F + water, O = O=C(O)C(O)(O)C(F)(F)F: hydration of the carbonyl group | -64 | -16
O=C(O)C(=O)C(F)(F)F + hydrogen cyanide, C#N = N#CC(O)(C(=O)O)C(F)(F)F: addition of hydrogen cyanide to the carbonyl group | -71 | -23
O=C(O)C(=O)C(F)(F)F + methylamine, CN = CN=C(C(=O)O)C(F)(F)F + water, O: imine formation with methylamine | -35 | -27
O=C(O)C(=O)C(F)(F)F + methane, C = CC(F)(F)F + O=CC(=O)O: exchange of groups with methane | -35 | -40
FC(F)(F)OPCc1ccc(Cl)cc1 + nitric acid, O[N+](=O)[O-] = O=[N+]([O-])c1cc(CPOC(F)(F)F)ccc1Cl + water, O: nitration of the aromatic ring with nitric acid | -95 | -87
FC(F)(F)OPCc1ccc(Cl)cc1 + methane, C = CPOC(F)(F)F + Cc1ccc(Cl)cc1: exchange of groups with methane | 10 | -5
FC(F)(F)OPCc1ccc(Cl)cc1 + chlorine, ClCl = FC(F)(F)OPCc1ccc(Cl)c(Cl)c1 + hydrogen chloride, Cl: chlorination of the aromatic ring | -113 | -108
FC(F)(F)OPCc1ccc(Cl)cc1 + chlorine, ClCl = FC(F)(F)OPCc1ccc(Cl)cc1Cl + hydrogen chloride, Cl: chlorination of the aromatic ring | -124 | -119
CP(C)C1=CC(c2ccc(Cl)cc2)C1 + chlorine, ClCl = CP(CCl)C1=CC(c2ccc(Cl)cc2)C1 + hydrogen chloride, Cl: chlorination of a saturated carbon | -117 | -112
CP(C)C1=CC(c2ccc(Cl)cc2)C1 + nitric acid, O[N+](=O)[O-] = CP(C)C1=CC(c2ccc(Cl)c([N+](=O)[O-])c2)C1 + water, O: nitration of the aromatic ring with nitric acid | -100 | -93
CP(C)C1=CC(c2ccc(Cl)cc2)C1 + nitric acid, O[N+](=O)[O-] = CP(C)C1=CC(c2ccc(Cl)cc2[N+](=O)[O-])C1 + water, O: nitration of the aromatic ring with nitric acid | -114 | -106
CP(C)C1=CC(c2ccc(Cl)cc2)C1 + hydrogen bromide, Br = CP(C)C1(Br)CC(c2ccc(Cl)cc2)C1: addition of hydrogen bromide to the C=C bond | -90 | -41
OB(O)C1CCC2SCCC2N1 + chlorine, ClCl = OB(O)C1CC(Cl)C2SCCC2N1 + hydrogen chloride, Cl: chlorination of a saturated carbon | -119 | -117
OB(O)C1CCC2SCCC2N1 + hydrogen peroxide, OO = O=S1CCC2NC(B(O)O)CCC21 + water, O: oxidation of the sulfur atom with hydrogen peroxide | -195 | -191
OB(O)C1CCC2SCCC2N1 + chlorine, ClCl = OB(O)C1CCC2SC(Cl)CC2N1 + hydrogen chloride, Cl: chlorination of a saturated carbon | -106 | -104
Oc1ccc2c(C(F)(F)F)c[nH]c2c1 + nitric acid, O[N+](=O)[O-] = O=[N+]([O-])c1c(O)ccc2c(C(F)(F)F)c[nH]c12 + water, O: nitration of the aromatic ring with nitric acid | -152 | -142
Oc1ccc2c(C(F)(F)F)c[nH]c2c1 + chlorine, ClCl = Oc1ccc2c(C(F)(F)F)c[nH]c2c1Cl + hydrogen chloride, Cl: chlorination of the aromatic ring | -127 | -124
Oc1ccc2c(C(F)(F)F)c[nH]c2c1 + nitric acid, O[N+](=O)[O-] = O=[N+]([O-])c1cc(O)cc2[nH]cc(C(F)(F)F)c12 + water, O: nitration of the aromatic ring with nitric acid | -102 | -93
Oc1ccc2c(C(F)(F)F)c[nH]c2c1 + methane, C = Cc1c[nH]c2cc(O)ccc12 + fluoroform, FC(F)F: exchange of groups with methane | 29 | 20
COCC1CCC(CC(C)=O)CC1 + hydrogen cyanide, C#N = COCC1CCC(CC(C)(O)C#N)CC1: addition of hydrogen cyanide to the carbonyl group | -34 | 16
COCC1CCC(CC(C)=O)CC1 + chlorine, ClCl = COCC1CCC(CC(=O)CCl)CC1 + hydrogen chloride, Cl: chlorination of a saturated carbon | -98 | -93
COCC1CCC(CC(C)=O)CC1 + hydroxylamine, NO = COCC1CCC(CC(C)=NO)CC1 + water, O: oxime formation | -41 | -34
CN(C)c1ccccc1-c1ccccc1 + chlorine, ClCl = CN(CCl)c1ccccc1-c1ccccc1 + hydrogen chloride, Cl: chlorination of a saturated carbon | -143 | -140
CN(C)c1ccccc1-c1ccccc1 + chlorine, ClCl = CN(C)c1cc(Cl)ccc1-c1ccccc1 + hydrogen chloride, Cl: chlorination of the aromatic ring | -125 | -123
CN(C)c1ccccc1-c1ccccc1 + chlorine, ClCl = CN(C)c1ccccc1-c1ccc(Cl)cc1 + hydrogen chloride, Cl: chlorination of the aromatic ring | -124 | -122
CN(C)c1ccccc1-c1ccccc1 + nitric acid, O[N+](=O)[O-] = CN(C)c1ccc([N+](=O)[O-])cc1-c1ccccc1 + water, O: nitration of the aromatic ring with nitric acid | -134 | -128